**Reaction thermochemistry (calculated, isolated molecules, 298.15 K, ±2 kJ/mol)**

| reaction | type | heat of reaction (kJ/mol) | Gibbs energy of reaction (kJ/mol) |
| --- | --- | --- | --- |
| CCCNS(C)(=O)=O + methane (C) → propane (CCC) + CNS(C)(=O)=O | exchange of groups with methane | 21 | 13 |